Calculated proton affinities (isolated molecules, 298.15 K, machine-learned potential, ±2 kJ/mol):

C#Cc1cocc1S(C)(=O)=O:

ion formed	atom	proton affinity (kJ/mol)
C#Cc1cocc1S(C)(=O)=[OH+]	O	820.0

COCC(N)(O)[N+](=O)[O-]:

ion formed	atom	proton affinity (kJ/mol)
COCC([NH3+])(O)[N+](=O)[O-]	N	852.6
C[OH+]CC(N)(O)[N+](=O)[O-]	O	807.9
COCC(N)([OH2+])[N+](=O)[O-]	O	779.8

CC(CBr)(c1cn[nH]c1)C(C=NO)C(F)(F)F:

ion formed	atom	proton affinity (kJ/mol)
CC(CBr)(c1c[nH][nH+]c1)C(C=NO)C(F)(F)F	N	900.2
CC(CBr)(c1cn[nH]c1)C(C=[NH+]O)C(F)(F)F	N	846.5
CC(CBr)(c1cn[nH]c1)C(C=N[OH2+])C(F)(F)F	O	766.2

C=CC1CN(C(=O)O)CCO1:

ion formed	atom	proton affinity (kJ/mol)
C=CC1CN(C(O)=[OH+])CCO1	O	857.2
C=CC1CN(C(=O)O)CC[OH+]1	O	815.0

CC(C)(C)CC=Cc1cccc(C=O)c1:

ion formed	atom	proton affinity (kJ/mol)
CC(C)(C)CC=Cc1cccc(C=[OH+])c1	O	851.3

CC(=O)NCC#CCC(F)(F)F:

ion formed	atom	proton affinity (kJ/mol)
CC(=[OH+])NCC#CCC(F)(F)F	O	884.7

C=CC(OC=CCO)OC(C)=O:

ion formed	atom	proton affinity (kJ/mol)
C=CC(OC=CCO)OC(C)=[OH+]	O	883.5
C=CC(OC=CC[OH2+])OC(C)=O	O	870.4
C=CC(OC(C)=O)[OH+]C=CCO	O	860.2

C=Cc1ccnc(-c2ccccc2)n1:

ion formed	atom	proton affinity (kJ/mol)
C=Cc1cc[nH+]c(-c2ccccc2)n1	N	939.7
C=Cc1ccnc(-c2ccccc2)[nH+]1	N	932.6

CCCNS(=O)(=O)CF:

ion formed	atom	proton affinity (kJ/mol)
CCCNS(=O)(=[OH+])CF	O	789.5

CC(=O)ON1CC(C2CC2)CC1=O:

ion formed	atom	proton affinity (kJ/mol)
CC(=O)ON1CC(C2CC2)CC1=[OH+]	O	893.1
CC(=O)[OH+]N1CC(C2CC2)CC1=O	O	768.9